**Conformers, computed (gas phase, atoms numbered as in the SMILES, hydrogens last, ±0.4 kJ/mol)**

**COC(=O)[C@@H]1CC[C@@H]2[C@@H](C[C@@H]2N(C)c2cnon2)N1**

| conformer | shape | ΔE (kJ/mol) |
| --- | --- | --- |
| 1 | C1-O2-C3-O4 -1°; O2-C3-C5-C6 -81°; C10-C11-N12-C13 54°; C11-N12-C14-C15 -174° | 0.0 |
| 2 | C1-O2-C3-O4 -1°; O2-C3-C5-C6 89°; C10-C11-N12-C13 53°; C11-N12-C14-C15 -173° | 6.0 |
| 3 | C1-O2-C3-O4 1°; O2-C3-C5-C6 -37°; C10-C11-N12-C13 49°; C11-N12-C14-C15 31°; C3 on C5 equatorial; C11 on C8 axial; C10 on C9 axial | 6.6 |
| 4 | C1-O2-C3-O4 1°; O2-C3-C5-C6 171°; C10-C11-N12-C13 -167°; C11-N12-C14-C15 176°; C3 on C5 equatorial; C11 on C8 axial; C10 on C9 axial | 10.2 |

**COC(=O)[C@@H]1CC[C@@H]2[C@H](N(C)c3cnon3)C[C@H]2N1**

| conformer | shape | ΔE (kJ/mol) |
| --- | --- | --- |
| 1 | C1-O2-C3-O4 0°; O2-C3-C5-C6 -43°; C8-C9-N10-C11 -152°; C9-N10-C12-C13 -180°; C3 on C5 axial; C9 on C8 equatorial; C17 on C18 equatorial | 0.0 |
| 2 | C1-O2-C3-O4 1°; O2-C3-C5-C6 165°; C8-C9-N10-C11 68°; C9-N10-C12-C13 179°; C3 on C5 axial; C9 on C8 equatorial; C17 on C18 equatorial | 4.0 |
| 3 | C1-O2-C3-O4 -1°; O2-C3-C5-C6 -76°; C8-C9-N10-C11 -146°; C9-N10-C12-C13 178°; hydrogen bond N19-H···O4 2.20 Å | 10.5 |
| 4 | C1-O2-C3-O4 0°; O2-C3-C5-C6 161°; C8-C9-N10-C11 81°; C9-N10-C12-C13 68°; C3 on C5 axial; C9 on C8 equatorial; C17 on C18 equatorial | 11.1 |
| 5 | C1-O2-C3-O4 -1°; O2-C3-C5-C6 -77°; C8-C9-N10-C11 -133°; C9-N10-C12-C13 -21°; hydrogen bond N19-H···O4 2.20 Å | 11.7 |

**CC(=O)N[C@@H]1CCCC[C@@H]2C[C@@H]([C@@H](C)CC=O)CCCC[C@@H]2C1**

| conformer | shape | ΔE (kJ/mol) |
| --- | --- | --- |
| 1 | C1-C2-N4-C5 -176°; C2-N4-C5-C6 -155°; C11-C12-C13-C14 74°; C12-C13-C15-C16 163°; C13-C15-C16-O17 -6° | 0.0 |
| 2 | C1-C2-N4-C5 -179°; C2-N4-C5-C6 -152°; C11-C12-C13-C14 -167°; C12-C13-C15-C16 179°; C13-C15-C16-O17 128° | 3.1 |
| 3 | C1-C2-N4-C5 -179°; C2-N4-C5-C6 -78°; C11-C12-C13-C14 -171°; C12-C13-C15-C16 165°; C13-C15-C16-O17 -9° | 7.4 |
| 4 | C1-C2-N4-C5 -178°; C2-N4-C5-C6 -79°; C11-C12-C13-C14 -170°; C12-C13-C15-C16 175°; C13-C15-C16-O17 127° | 8.9 |
| 5 | C1-C2-N4-C5 179°; C2-N4-C5-C6 -160°; C11-C12-C13-C14 -62°; C12-C13-C15-C16 163°; C13-C15-C16-O17 -7° | 12.4 |

**CC(=O)N[C@@H]1CCCC[C@@H]2C[C@@H]([C@H](C)CC=O)CCCC[C@H]2C1**

| conformer | shape | ΔE (kJ/mol) |
| --- | --- | --- |
| 1 | C1-C2-N4-C5 -179°; C2-N4-C5-C6 -76°; C11-C12-C13-C14 -158°; C12-C13-C15-C16 -160°; C13-C15-C16-O17 5° | 0.0 |
| 2 | C1-C2-N4-C5 -176°; C2-N4-C5-C6 -162°; C11-C12-C13-C14 -155°; C12-C13-C15-C16 -159°; C13-C15-C16-O17 7° | 1.2 |
| 3 | C1-C2-N4-C5 -177°; C2-N4-C5-C6 -159°; C11-C12-C13-C14 -58°; C12-C13-C15-C16 -167°; C13-C15-C16-O17 10° | 1.7 |
| 4 | C1-C2-N4-C5 -178°; C2-N4-C5-C6 -162°; C11-C12-C13-C14 -156°; C12-C13-C15-C16 -160°; C13-C15-C16-O17 7° | 2.4 |
| 5 | C1-C2-N4-C5 -180°; C2-N4-C5-C6 -80°; C11-C12-C13-C14 66°; C12-C13-C15-C16 -159°; C13-C15-C16-O17 5° | 2.6 |

**CCc1cccc(C(N)=O)c1**

| conformer | shape | ΔE (kJ/mol) |
| --- | --- | --- |
| 1 | C1-C2-C3-C4 89°; C6-C7-C8-N9 21°; C7-C8-N9-H20 171° | 0.0 |
| 2 | C1-C2-C3-C4 89°; C6-C7-C8-N9 -20°; C7-C8-N9-H20 -22° | 0.0 |
| 3 | C1-C2-C3-C4 88°; C6-C7-C8-N9 161°; C7-C8-N9-H20 -22° | 0.7 |
| 4 | C1-C2-C3-C4 89°; C6-C7-C8-N9 -161°; C7-C8-N9-H20 22° | 0.9 |
| 5 | C1-C2-C3-C4 -29°; C6-C7-C8-N9 -20°; C7-C8-N9-H20 -171° | 3.8 |

**COCC(=O)O/N=C/OC(C)=O**

| conformer | shape | ΔE (kJ/mol) |
| --- | --- | --- |
| 1 | C1-O2-C3-C4 -76°; O2-C3-C4-O5 2°; C3-C4-O6-N7 0°; C4-O6-N7-C8 179°; N7-C8-O9-C10 -180° | 0.0 |
| 2 | C1-O2-C3-C4 74°; O2-C3-C4-O5 -1°; C3-C4-O6-N7 179°; C4-O6-N7-C8 177°; N7-C8-O9-C10 -180° | 0.8 |
| 3 | C1-O2-C3-C4 75°; O2-C3-C4-O5 -5°; C3-C4-O6-N7 175°; C4-O6-N7-C8 166°; N7-C8-O9-C10 178° | 0.9 |
| 4 | C1-O2-C3-C4 -72°; O2-C3-C4-O5 159°; C3-C4-O6-N7 178°; C4-O6-N7-C8 168°; N7-C8-O9-C10 178° | 3.6 |
| 5 | C1-O2-C3-C4 180°; O2-C3-C4-O5 0°; C3-C4-O6-N7 0°; C4-O6-N7-C8 -180°; N7-C8-O9-C10 179° | 6.6 |